Computed enthalpies of isomers (gas phase, 298.15 K)

C17H17F (±0.8 kcal/mol):

isomer,enthalpy above the lowest of these (kcal/mol)
CC(C)c1cccc(/C=C/c2ccc(F)cc2)c1,0.0
Fc1ccc([C@@H](c2ccccc2)C2CCC2)cc1,12.6

C9H16S2 (±0.5 kcal/mol):

isomer,enthalpy above the lowest of these (kcal/mol)
C1CS[C@@H]2CCCC[C@H]2SC1,0.0
C1CC[C@@H]2SCC[C@H]2CSC1,6.7
C1C[C@@H]2CCSCSC[C@H]2C1,9.0
C#CCCSSCC(C)(C)C,39.1

C16H29N2O3P (±0.9 kcal/mol):

isomer,enthalpy above the lowest of these (kcal/mol)
C=CC[P@@](C)[C@@]1(C)CO[C@@H]2CCN(C[C@H](O)NC(C)=O)[C@@H]2C1,0.0
CN(C)C[P@@](C)[C@@H]1CCC[C@H]1C(=O)O[C@H]1C[C@@H]2CNO[C@@H]2C1,30.8

C7H12ClN (±0.19 kcal/mol):

isomer,enthalpy above the lowest of these (kcal/mol)
C=C(C)CN(C)/C=C/Cl,0.0
C=C(C)CN(C)/C=C\Cl,2.2